## Calculated conformers (isolated molecules, atoms numbered as in the SMILES, hydrogens last, ±0.1 kcal/mol)

### O=C(CSc1cnsc1)Nc1ncno1

conformer: shape | relative energy (kcal/mol)
1: O1-C2-C3-S4 -107°; C2-C3-S4-C5 81°; C3-S4-C5-C6 161°; O1-C2-N10-C11 -179°; C2-N10-C11-N12 6° | 0.00
2: O1-C2-C3-S4 -85°; C2-C3-S4-C5 -81°; C3-S4-C5-C6 -84°; O1-C2-N10-C11 -172°; C2-N10-C11-N12 7° | 0.21
3: O1-C2-C3-S4 103°; C2-C3-S4-C5 -68°; C3-S4-C5-C6 -82°; O1-C2-N10-C11 178°; C2-N10-C11-N12 -7° | 0.38
4: O1-C2-C3-S4 103°; C2-C3-S4-C5 -85°; C3-S4-C5-C6 -125°; O1-C2-N10-C11 -179°; C2-N10-C11-N12 -6° | 0.46
5: O1-C2-C3-S4 -105°; C2-C3-S4-C5 88°; C3-S4-C5-C6 -57°; O1-C2-N10-C11 178°; C2-N10-C11-N12 8° | 0.90

### O=C(CSc1nnc(Cl)cc1O[C@H]1CS1)O[C@H]1CCCCCNC1

1: O1-C2-C3-S4 -30°; C2-C3-S4-C5 -61°; C3-S4-C5-N6 0°; C10-C11-O12-C13 2°; C11-O12-C13-C14 -156° | 0.00
2: O1-C2-C3-S4 -115°; C2-C3-S4-C5 35°; C3-S4-C5-N6 -127°; C10-C11-O12-C13 18°; C11-O12-C13-C14 -163° | 2.19
3: O1-C2-C3-S4 159°; C2-C3-S4-C5 -59°; C3-S4-C5-N6 -8°; C10-C11-O12-C13 5°; C11-O12-C13-C14 75° | 2.34
4: O1-C2-C3-S4 -147°; C2-C3-S4-C5 -77°; C3-S4-C5-N6 -37°; C10-C11-O12-C13 100°; C11-O12-C13-C14 -154° | 6.71

### O=C(CSc1nnc(Cl)cc1O[C@H]1CS1)O[C@@H]1CCCCCNC1

1: O1-C2-C3-S4 -131°; C2-C3-S4-C5 -83°; C3-S4-C5-N6 -21°; C10-C11-O12-C13 85°; C11-O12-C13-C14 -163° | 0.00
2: O1-C2-C3-S4 163°; C2-C3-S4-C5 -60°; C3-S4-C5-N6 -5°; C10-C11-O12-C13 4°; C11-O12-C13-C14 -157° | 0.06
3: O1-C2-C3-S4 -143°; C2-C3-S4-C5 -79°; C3-S4-C5-N6 -22°; C10-C11-O12-C13 11°; C11-O12-C13-C14 66° | 0.61
4: O1-C2-C3-S4 92°; C2-C3-S4-C5 -52°; C3-S4-C5-N6 121°; C10-C11-O12-C13 5°; C11-O12-C13-C14 -160° | 3.92
5: O1-C2-C3-S4 164°; C2-C3-S4-C5 -59°; C3-S4-C5-N6 -1°; C10-C11-O12-C13 4°; C11-O12-C13-C14 -156° | 4.08